Computed bonds broken and formed (gas phase, 298.15 K, bond dissociation enthalpies in kcal/mol, ±0.5 kcal/mol)

CC(C)CCCCCN + hydrogen peroxide (OO) -> CC(C)CC(O)CCCN + water (O); broken C-H in CC(C)CCCCCN 98.4, O-O in hydrogen peroxide (OO) 50.1; formed C-O in CC(C)CC(O)CCCN 95.2, H-O in water (O) 118.6; ΔH 148.5 - 213.8 = -65.3 kcal/mol

CC(C)(C)c1cccc(O)c1 + bromine (BrBr) -> CC(C)(C)Br + Oc1cccc(Br)c1; broken C-C in CC(C)(C)c1cccc(O)c1 98.3, Br-Br in bromine (BrBr) 46.0; formed C-Br in CC(C)(C)Br 71.1, C-Br in Oc1cccc(Br)c1 82.0; ΔH 144.3 - 153.1 = -8.8 kcal/mol